Tautomers, calculated (gas phase, 298.15 K, ±0.3 to 0.8 kcal/mol):

| tautomer A | tautomer B | ΔH (A to B) (kcal/mol) | ΔG (A to B) (kcal/mol) | B at equilibrium (%) |
| --- | --- | --- | --- | --- |
| COC(=O)c1ccc2c(C(=O)O)c[nH]c2c1 | COC(=O)C1C=CC2=C(C(=O)O)C=NC2=C1 | 37.7 | 37.4 | <1 |
| COC(=O)c1ccc2c(C(=O)O)c[nH]c2c1 | COC(=O)c1ccc2c(c1)N=CC2C(=O)O | 17.9 | 17.8 | <1 |
| COC(=O)c1ccc2c(C(=O)O)c[nH]c2c1 | COC(=O)c1ccc2c(c1)N=CC2=C(O)O | 29.2 | 28.8 | <1 |
| COC(=O)c1ccc2c(C(=O)O)c[nH]c2c1 | COC(O)=c1ccc2c(c1)N=CC=2C(=O)O | 42.4 | 42.2 | <1 |
| CC(C)(C)CC(=O)C=CCc1ccccc1 | CC(C)(C)CC(O)=CC=Cc1ccccc1 | 4.5 | 4.7 | <1 |
| CC(C)(C)CC(=O)C=CCc1ccccc1 | CC(C)(C)C=C(O)C=CCc1ccccc1 | 11.1 | 10.9 | <1 |
| CC(C)(C)CC(=O)C=CCc1ccccc1 | CC(C)(C)C=C(O)CC=Cc1ccccc1 | 10.5 | 10.4 | <1 |
| CC(C)(C)CC(=O)C=CCc1ccccc1 | CC(C)(C)CC(=O)CC=Cc1ccccc1 | -0.3 | -0.6 | 72 |
| FC(F)(F)c1c[nH]c(Br)n1 | FC(F)(F)c1cnc(Br)[nH]1 | 2.5 | 2.5 | 2 |
| CCCOC(C)=S | C=C(S)OCCC | 14.9 | 15.0 | <1 |
| COC(O)CC(C)=O | C=C(O)CC(O)OC | 10.8 | 11.3 | <1 |
| COC(O)CC(C)=O | COC(O)C=C(C)O | 9.3 | 9.4 | <1 |
| CC(=O)NCC(C)(C)CO | C=C(O)NCC(C)(C)CO | 30.2 | 30.4 | <1 |
| CC(=O)NCC(C)(C)CO | CC(O)=NCC(C)(C)CO | 15.5 | 16.1 | <1 |
| N#CCNC(=O)OCC#N | N#CCN=C(O)OCC#N | 17.4 | 17.6 | <1 |
| O=[N+]([O-])C1CCC(c2ccccc2)CC1[N+](=O)[O-] | O=[N+]([O-])C1CCC(c2ccccc2)CC1=[N+]([O-])O | 11.8 | 11.7 | <1 |
| O=[N+]([O-])C1CCC(c2ccccc2)CC1[N+](=O)[O-] | [O-][N+](O)=C1CCC(c2ccccc2)CC1=[N+]([O-])O | 19.7 | 20.5 | <1 |
| O=[N+]([O-])C1CCC(c2ccccc2)CC1[N+](=O)[O-] | O=[N+]([O-])C1CC(c2ccccc2)CCC1=[N+]([O-])O | 12.0 | 11.8 | <1 |